# Geometry, computed (isolated molecules, Å, at the energy minimum)

## COc1ccc(O)cn1, C6H7NO2

Rotational constants (GHz): 4.948, 1.049, 0.870

16
COc1ccc(O)cn1 C6H7NO2
H 0.1298 0.8494 -2.3474
O 2.3390 -2.4056 -0.1329
C 0.6305 -1.0426 0.9046
H -1.4225 2.1533 1.6046
N -0.2858 -0.0587 0.8533
C -0.4352 0.5786 -0.2873
H -2.7455 2.6753 0.5249
C 0.3048 0.2864 -1.4438
H 0.7345 -1.5511 1.8568
H -2.6577 0.9897 1.1075
O -1.3410 1.5744 -0.3878
C -2.0837 1.8588 0.7924
H 2.3525 -2.7842 0.7487
H 1.8355 -0.9942 -2.2381
C 1.4075 -1.4074 -0.1748
C 1.2373 -0.7220 -1.3808

## COc1ccc(OC(C)=O)cn1, C8H9NO3

Rotational constants (GHz): 3.311, 0.442, 0.413

21
COc1ccc(OC(C)=O)cn1 C8H9NO3
C -1.6506 -0.9486 0.7345
C 2.5360 1.3876 -0.3621
C -0.3049 -0.3953 -1.0136
O 2.8341 0.8105 0.6445
H 4.3841 2.3730 -0.6840
H 3.6271 1.7113 -2.1488
H -2.5017 -3.3850 0.0888
C 3.4461 2.2247 -1.2063
C 0.3293 0.5750 -0.2749
N -1.2951 -1.1560 -0.5175
H 2.9766 3.1784 -1.4333
O 1.2877 1.3562 -0.9113
H 0.4315 1.5531 1.6429
H -0.0186 -0.5689 -2.0421
H -3.6818 -2.1801 -0.4458
C -3.2365 -2.6567 0.4248
C -0.0550 0.7957 1.0477
O -2.6349 -1.6876 1.2786
H -1.4107 0.1303 2.5821
C -1.0638 0.0178 1.5667
H -3.9989 -3.1355 1.0293

## COc1ccc(OC)nc1, C7H9NO2

Rotational constants (GHz): 3.921, 0.760, 0.642

19
COc1ccc(OC)nc1 C7H9NO2
O -2.1918 1.5881 0.7661
H 1.8983 -2.4700 -1.5527
C 0.2216 -0.8516 -0.0597
H -2.8974 0.0933 2.0230
N -0.9409 -0.3055 0.3595
C -1.0476 1.0018 0.3531
H 1.9860 1.9124 -0.8256
C -0.0204 1.8651 -0.0662
H 3.6295 -2.1963 -1.2570
H -0.1752 2.9329 -0.0453
C -3.2252 0.7032 1.1837
O 2.4847 -0.5814 -0.9240
H 2.5140 -2.3758 0.1155
C 1.2910 -0.0911 -0.4912
C 1.1572 1.3053 -0.4910
H 0.2624 -1.9302 -0.0369
H -4.0504 1.3432 1.4770
H -3.5231 0.0448 0.3702
C 2.6273 -1.9882 -0.8986

## COc1ccc(S(C)(=O)=O)cn1, C7H9NO3S

Rotational constants (GHz): 2.361, 0.432, 0.399

21
COc1ccc(S(C)(=O)=O)cn1 C7H9NO3S
C 0.2056 -0.7033 -0.6686
H -1.4375 3.1913 1.7912
H -0.2467 4.5158 1.9283
O -1.0409 -2.0014 -2.5259
H -0.6910 -4.2929 -0.8763
C -0.5642 3.6596 1.3441
H 2.4173 1.0455 1.2030
C 1.5186 0.7581 0.6798
O 1.3077 -2.6356 -1.9785
C 1.4099 -0.4248 -0.0093
H 2.2325 -1.1235 -0.0688
H -0.8027 3.9550 0.3256
H -1.5434 -2.9997 0.0165
N -0.7279 1.3774 0.0512
C -0.5832 -3.3423 -0.3583
C 0.4098 1.6237 0.6787
H -1.7476 0.0345 -1.1462
S 0.0064 -2.1968 -1.5682
H 0.1484 -3.4259 0.4404
O 0.5506 2.7655 1.3600
C -0.8218 0.2198 -0.6186

## COc1ccc(SC)cn1, C7H9NOS

Rotational constants (GHz): 3.550, 0.565, 0.527

19
COc1ccc(SC)cn1 C7H9NOS
H -2.4306 0.8989 -0.3276
C -1.4512 0.5650 -0.0135
H 2.0229 -2.5369 1.5726
C -0.0116 -0.8764 1.2157
N 1.0797 -0.2516 0.8163
H -1.4737 1.1598 -3.1380
C 0.9230 0.7907 -0.0160
C -0.5849 1.7855 -3.1303
H 1.8286 1.2930 -0.3306
H -2.1569 -1.0623 1.2135
H 1.2872 -3.1641 3.0746
H -0.6849 2.5584 -3.8893
C 1.4119 -2.2946 2.4387
C -1.3118 -0.5089 0.8337
S -0.4154 2.6341 -1.5430
O 0.0917 -1.9307 2.0414
H 1.8858 -1.4842 2.9875
H 0.2969 1.1853 -3.3382
C -0.3067 1.2389 -0.4675

## COc1ccc([N+](=O)[O-])cn1, C6H6N2O3

Rotational constants (GHz): 3.543, 0.616, 0.527

17
COc1ccc([N+](=O)[O-])cn1 C6H6N2O3
N -0.3781 0.2252 0.9284
C 0.8718 -1.0642 2.8452
C -1.0296 0.8890 -0.0345
H -0.1662 -1.3591 2.9749
C -0.7017 0.7536 -1.3669
H 0.5864 -0.1932 -2.8022
C 1.0085 -0.7751 -0.7743
H 1.8217 -1.4494 -0.9919
H 1.5275 -1.6971 3.4317
C 0.6066 -0.5775 0.5593
O -2.3417 2.2368 -1.9860
O -1.1291 1.3387 -3.5428
C 0.3367 -0.0927 -1.7577
N -1.4468 1.4991 -2.3726
H 0.9833 -0.0220 3.1328
H -1.8318 1.5452 0.2673
O 1.2825 -1.2574 1.4893